Enthalpies of isomers, calculated (gas phase, 298.15 K, ±0.3 kcal/mol)

C14H19N3

{"isomer": "C#C[C@@H]1CCN[C@H]([C@H](C)c2cc(N)ccn2)C1", "enthalpy_above_the_lowest_of_these_kcal_per_mol": 0.0}
{"isomer": "C#C[C@@H]1CCN[C@H]([C@@H](C)c2cc(N)ccn2)C1", "enthalpy_above_the_lowest_of_these_kcal_per_mol": 0.3}
{"isomer": "C#C[C@@H]1CCN[C@@H]([C@@H](C)c2cc(N)ccn2)C1", "enthalpy_above_the_lowest_of_these_kcal_per_mol": 0.6}
{"isomer": "C#C[C@@H]1CCN[C@@H]([C@H](C)c2cc(N)ccn2)C1", "enthalpy_above_the_lowest_of_these_kcal_per_mol": 2.3}

C16H27N3OS2

{"isomer": "CCC[C@@]12C[C@H](NC(C)=O)N[C@@H](/N=C/[C@@H]3CS3)[C@@H]1[C@@H](SC)C2", "enthalpy_above_the_lowest_of_these_kcal_per_mol": 0.0}
{"isomer": "CCC[C@@]12C[C@@H](NC(C)=O)N[C@H](/N=C/[C@H]3CS3)[C@H]1[C@H](SC)C2", "enthalpy_above_the_lowest_of_these_kcal_per_mol": 11.8}
{"isomer": "CCC[C@@]12C[C@H](NC(C)=O)N[C@@H](/N=C/[C@@H]3CS3)[C@H]1[C@H](SC)C2", "enthalpy_above_the_lowest_of_these_kcal_per_mol": 12.8}
{"isomer": "CCC[C@@]12C[C@@H](NC(C)=O)N[C@H](/N=C\\[C@H]3CS3)[C@H]1[C@H](SC)C2", "enthalpy_above_the_lowest_of_these_kcal_per_mol": 16.7}

C8H11NO

{"isomer": "CC#C/C=C\\CNC(C)=O", "enthalpy_above_the_lowest_of_these_kcal_per_mol": 0.0}
{"isomer": "CC#C/C=C/CNC(C)=O", "enthalpy_above_the_lowest_of_these_kcal_per_mol": 0.6}

C3H6FN3

{"isomer": "N#C[C@@](N)(F)CN", "enthalpy_above_the_lowest_of_these_kcal_per_mol": 0.0}
{"isomer": "C[C@@H](CF)N=[N+]=[N-]", "enthalpy_above_the_lowest_of_these_kcal_per_mol": 36.0}